Electron affinities of radicals, calculated (isolated molecules, 298.15 K, from a machine-learned potential, ±0.5 kcal/mol)

radical	anion	electron affinity (kcal/mol)
O=S(=O)([CH]C(F)(F)F)NCC1CC1	O=S(=O)([CH-]C(F)(F)F)NCC1CC1	70.5
O=S(=O)(CC(F)(F)F)[N]CC1CC1	O=S(=O)(CC(F)(F)F)[N-]CC1CC1	78.7
O=S(=O)([CH]C(F)(F)F)NCCO	O=S(=O)([CH-]C(F)(F)F)NCCO	75.7
O=S(=O)(CC(F)(F)F)[N]CCO	O=S(=O)(CC(F)(F)F)[N-]CCO	84.2
[O]CCNS(=O)(=O)CC(F)(F)F	O=S(=O)(CC(F)(F)F)NCC[O-]	71.1
O=S(=O)([CH]C(F)(F)F)NCCc1ccccc1	O=S(=O)([CH-]C(F)(F)F)NCCc1ccccc1	68.2
O=S(=O)(CC(F)(F)F)[N]CCc1ccccc1	O=S(=O)(CC(F)(F)F)[N-]CCc1ccccc1	80.3
O=S(=O)([CH]C1CC1)NCCc1ccccc1	O=S(=O)([CH-]C1CC1)NCCc1ccccc1	44.7
O=S(=O)(CC1CC1)[N]CCc1ccccc1	O=S(=O)(CC1CC1)[N-]CCc1ccccc1	70.5
O=S(=O)([CH]C1CC1)NCCl	O=S(=O)([CH-]C1CC1)NCCl	48.6
O=S(=O)([CH]CO)NCBr	O=S(=O)([CH-]CO)NCBr	61.9
O=S(=O)([CH]CO)NCC(F)(F)F	O=S(=O)([CH-]CO)NCC(F)(F)F	63.1
[O]CCS(=O)(=O)NCC(F)(F)F	O=S(=O)(CC[O-])NCC(F)(F)F	59.6
O=S(=O)(CCO)[N]CC(F)(F)F	O=S(=O)(CCO)[N-]CC(F)(F)F	86.1
O=S(=O)([CH]CO)NCO	O=S(=O)([CH-]CO)NCO	60.7
O=S(=O)(CCO)[N]CO	O=S(=O)(CCO)[N-]CO	85.0
[O]CNS(=O)(=O)CCO	O=S(=O)(CCO)NC[O-]	81.8